Conformers of CS[C@@H]1C[C@@H](CO)C[C@@H]1C#N (computed, gas phase, atoms numbered as in the SMILES, hydrogens last, ±0.4 kJ/mol)

conformer	shape	ΔE (kJ/mol)
1	C1-S2-C3-C4 -160°; C4-C5-C6-O7 62°; C5-C6-O7-H21 179°	0.0
2	C1-S2-C3-C4 -177°; C4-C5-C6-O7 57°; C5-C6-O7-H21 -177°	3.1
3	C1-S2-C3-C4 40°; C4-C5-C6-O7 56°; C5-C6-O7-H21 -178°	4.5
4	C1-S2-C3-C4 -76°; C4-C5-C6-O7 62°; C5-C6-O7-H21 177°	5.6
5	C1-S2-C3-C4 -70°; C4-C5-C6-O7 56°; C5-C6-O7-H21 -179°	5.7